**Computed tautomeric equilibria (gas phase, 298.15 K, from a machine-learned potential, ±0.4 kcal/mol)**

| tautomer A | tautomer B | ΔH (A to B) (kcal/mol) | ΔG (A to B) (kcal/mol) | B at equilibrium (%) |
| --- | --- | --- | --- | --- |
| N=CCC=CC=CCl | NC=CC=CC=CCl | -4.9 | -4.6 | >99 |